**Computed geometry (gas phase, Å, at the energy minimum)**

**C=C(/C=C\C(C)=O)c1ccccc1, C12H12O**

Rotational constants (GHz): 2.014, 0.406, 0.385

25
C=C(/C=C\C(C)=O)c1ccccc1 C12H12O
C 0.190 0.928 -0.183
H 4.091 -1.303 1.013
O -3.481 1.794 -2.070
C -2.152 -0.168 -2.037
H -0.802 -0.885 1.536
H -1.548 0.035 -2.918
C 0.271 -0.975 1.421
H 2.870 -2.865 2.496
C -1.026 1.464 0.456
H 0.041 2.181 -1.873
C 0.958 -1.969 2.110
C 3.019 -1.220 1.122
H 2.875 0.466 -0.191
C -2.657 1.137 -1.463
C -2.234 1.595 -0.111
H -3.022 -0.740 -2.354
C 0.589 1.394 -1.375
H -1.563 -0.745 -1.330
H 1.467 1.001 -1.869
H -0.905 1.816 1.475
H 0.419 -2.642 2.760
C 0.946 -0.099 0.567
C 2.332 -0.228 0.435
H -3.014 2.122 0.425
C 2.334 -2.096 1.960

**C=C(/C=C/C(C)C)C(C)(C)C, C11H20**

Rotational constants (GHz): 2.102, 0.491, 0.458

31
C=C(/C=C/C(C)C)C(C)(C)C C11H20
C -0.876 0.710 -0.490
H 3.110 -2.284 -0.877
H 0.939 1.502 1.399
C -0.923 1.970 0.366
H 3.164 -3.300 0.563
C -1.494 3.161 -0.397
H 0.840 -1.104 -1.552
H -2.523 2.981 -0.707
H -2.815 1.444 1.297
H 1.142 2.513 -0.032
H -0.469 -0.678 1.166
C -1.804 1.721 1.597
C 0.497 2.316 0.825
H -1.406 0.931 2.231
H 0.816 -2.636 1.111
H 1.218 -4.680 -0.254
C -1.364 0.646 -1.736
H -1.486 4.040 0.248
H -1.796 1.501 -2.234
H -0.900 3.387 -1.282
H -1.861 2.630 2.197
H 0.480 3.207 1.455
H 3.014 -1.545 0.721
H -0.298 -3.900 -0.723
C 0.784 -3.784 -0.699
H 1.140 -3.716 -1.728
C 1.189 -2.539 0.087
C -0.254 -0.482 0.120
C 2.710 -2.408 0.131
H -1.347 -0.288 -2.281
C 0.573 -1.315 -0.519

**C=C(/C=C\C(C)C)C(C)(C)C, C11H20**

Rotational constants (GHz): 1.903, 0.593, 0.560

31
C=C(/C=C\C(C)C)C(C)(C)C C11H20
C -0.395 -3.292 -1.218
H 1.847 2.506 -0.358
H -1.071 -1.555 -0.163
H -0.738 1.179 2.832
C 0.115 1.789 2.535
H 2.514 2.226 1.256
H 0.820 -1.079 -2.527
C 0.460 -0.975 -1.507
C 1.620 2.525 0.707
H -1.643 1.410 0.460
H 0.966 1.522 3.162
H -0.133 2.832 2.730
C -0.783 2.042 0.231
H 0.390 -3.536 -0.503
H -2.156 -0.440 -2.099
H 1.068 -1.824 1.307
H -1.568 -1.710 -3.174
H -2.755 -2.094 -1.927
H -0.583 1.968 -0.837
H -1.047 3.075 0.462
H 0.576 -0.660 2.652
H -0.042 -3.572 -2.212
C -0.743 -1.805 -1.172
C -1.875 -1.491 -2.149
C 0.437 1.614 1.055
C 1.102 -0.113 -0.709
H 1.924 0.450 -1.138
C 0.802 -0.820 1.609
H 1.382 3.555 0.976
H -1.271 -3.900 -0.989
C 0.778 0.170 0.709

**C=C(/C=C/C(C)C)CCl, C8H13Cl**

Rotational constants (GHz): 1.911, 0.702, 0.582

22
C=C(/C=C/C(C)C)CCl C8H13Cl
H -0.920 -2.670 -0.632
H 0.253 -3.157 -1.864
C 1.788 -0.889 -1.860
H 1.945 -1.514 -2.739
H -0.253 2.275 3.052
H 2.519 -1.183 -1.105
H -2.485 2.782 0.234
C -0.954 1.641 1.135
H 1.983 0.147 -2.133
H -0.339 -0.741 -2.090
H -2.038 3.258 1.964
C -1.876 2.615 1.111
C 0.369 -1.062 -1.322
Cl -0.544 -0.043 3.250
H -1.375 0.982 -0.882
H 0.943 1.365 2.110
C 0.162 -0.205 -0.111
H 0.779 -2.870 -0.205
C 0.100 -2.528 -0.987
C -0.738 0.781 -0.026
C -0.111 1.456 2.356
H 0.793 -0.438 0.743

**C=C(/C=C/C(C)C)CN, C8H15N**

Rotational constants (GHz): 3.377, 0.696, 0.607

24
C=C(/C=C/C(C)C)CN C8H15N
C -1.415 -1.191 1.133
H 1.130 0.020 -3.037
H -2.353 -0.721 1.449
H -2.250 -1.903 -0.743
H -0.342 0.714 1.250
H 2.885 2.869 -1.061
H 0.176 2.616 0.002
C -0.550 -0.102 0.565
C 1.351 0.882 -2.423
H 0.183 -2.266 2.118
H -0.847 -2.817 -0.179
H -0.213 -0.894 -1.347
H 1.990 1.642 -2.847
C -1.750 -2.295 0.142
C -0.752 -1.771 2.384
C -0.014 -0.077 -0.662
N 1.973 3.232 -0.816
C 1.130 2.172 -0.291
H -1.402 -2.504 2.861
C 0.847 0.986 -1.186
H 1.574 3.615 -1.663
H 1.584 1.809 0.633
H -0.526 -0.991 3.111
H -2.409 -3.027 0.608